**Proton affinities, computed (gas phase, 298.15 K, ±0.02 eV)**

**COc1nc(C#N)co1**

ion formed: atom, proton affinity (eV)
COc1[nH+]c(C#N)co1: N, 8.805
COc1nc(C#[NH+])co1: N, 8.234
C[OH+]c1nc(C#N)co1: O, 6.829

**COc1nc(C)co1**

COc1[nH+]c(C)co1: N, 9.567
C[OH+]c1nc(C)co1: O, 7.422

**COc1nc(C=O)co1**

COc1[nH+]c(C=O)co1: N, 9.215
COc1nc(C=[OH+])co1: O, 8.778
C[OH+]c1nc(C=O)co1: O, 7.028